**Enthalpies of isomers (calculated, isolated molecules, 298.15 K)**

C16H11NO (±1.2 kJ/mol)

{"isomer": "N#Cc1ccc(-c2cccc(/C=C/C=O)c2)cc1", "enthalpy_above_the_lowest_of_these_kj_per_mol": 0.0}
{"isomer": "N#Cc1ccc(-c2cccc(/C=C\\C=O)c2)cc1", "enthalpy_above_the_lowest_of_these_kj_per_mol": 15.2}

C6H7NO4 (±0.9 kJ/mol)

{"isomer": "CC(=O)O/N=C/C=C/C(=O)O", "enthalpy_above_the_lowest_of_these_kj_per_mol": 0.0}
{"isomer": "CC(=O)O/N=C/C=C\\C(=O)O", "enthalpy_above_the_lowest_of_these_kj_per_mol": 3.6}
{"isomer": "CC(=O)O/N=C\\C=C\\C(=O)O", "enthalpy_above_the_lowest_of_these_kj_per_mol": 6.0}
{"isomer": "CC(=O)O/N=C\\C=C/C(=O)O", "enthalpy_above_the_lowest_of_these_kj_per_mol": 9.2}

C12H21NO5 (±1.2 kJ/mol)

{"isomer": "CO[C@@H](CCO)N1CCC[C@@H](C(C)=O)[C@@H]1C(=O)O", "enthalpy_above_the_lowest_of_these_kj_per_mol": 0.0}
{"isomer": "CO[C@@H](CCO)N1CCC[C@H](C(C)=O)[C@H]1C(=O)O", "enthalpy_above_the_lowest_of_these_kj_per_mol": 2.4}
{"isomer": "CO[C@@H](CCO)N1CCC[C@H](C(C)=O)[C@@H]1C(=O)O", "enthalpy_above_the_lowest_of_these_kj_per_mol": 4.3}
{"isomer": "CO[C@@H](CCO)N1CCC[C@@H](C(C)=O)[C@H]1C(=O)O", "enthalpy_above_the_lowest_of_these_kj_per_mol": 6.8}

C11H12N2O (±3 kJ/mol)

{"isomer": "CCc1c[nH]c2cc(C(N)=O)ccc12", "enthalpy_above_the_lowest_of_these_kj_per_mol": 0.0}
{"isomer": "C[C@@H](C(=O)NCC#N)c1ccccc1", "enthalpy_above_the_lowest_of_these_kj_per_mol": 78.1}
{"isomer": "C=C/C=C(/C(=O)CN)c1ccncc1", "enthalpy_above_the_lowest_of_these_kj_per_mol": 216.7}
{"isomer": "C=C[C@@H](C=O)N/C=C/c1ccncc1", "enthalpy_above_the_lowest_of_these_kj_per_mol": 248.2}

C13H13N3O4 (±4 kJ/mol)

{"isomer": "C#C[C@@](CO)(C(=O)O)c1cc2cn(C)nc2c(CO)n1", "enthalpy_above_the_lowest_of_these_kj_per_mol": 0.0}
{"isomer": "CCc1c[nH]cc1Oc1cc(/C=N/O)ccc1[N+](=O)[O-]", "enthalpy_above_the_lowest_of_these_kj_per_mol": 281.5}

C8H12O4 (±0.9 kJ/mol)

{"isomer": "COC[C@@H](O)/C=C/C(=O)C(C)=O", "enthalpy_above_the_lowest_of_these_kj_per_mol": 0.0}
{"isomer": "COC[C@@H](O)/C=C\\C(=O)C(C)=O", "enthalpy_above_the_lowest_of_these_kj_per_mol": 1.9}

C6H10F3OP (±2 kJ/mol)

{"isomer": "CP(C)CC(=O)CC(F)(F)F", "enthalpy_above_the_lowest_of_these_kj_per_mol": 0.0}
{"isomer": "C[P@@](CO)[C@]1(F)C[C@@H]1C(F)F", "enthalpy_above_the_lowest_of_these_kj_per_mol": 168.0}

C7H6N4O3S (±3 kJ/mol)

{"isomer": "CS(=O)(=O)c1nc(C#N)cc(C(N)=O)n1", "enthalpy_above_the_lowest_of_these_kj_per_mol": 0.0}
{"isomer": "O=S(=O)(Nc1ccccc1)c1nnon1", "enthalpy_above_the_lowest_of_these_kj_per_mol": 283.0}